**Bonds broken and formed (computed, isolated molecules, 298.15 K, bond dissociation enthalpies in kcal/mol, from a machine-learned potential, ±0.5 kcal/mol)**

Clc1nc(Br)co1 + F → Fc1coc(Cl)n1 + Br; broken C-Br in Clc1nc(Br)co1 85.1, F-H in F 136.3; formed C-F in Fc1coc(Cl)n1 129.1, Br-H in Br 87.2; ΔH 221.4 - 216.3 = 5.1 kcal/mol

FC(F)(F)c1coc(C(F)(F)F)n1 + C → Cc1coc(C(F)(F)F)n1 + FC(F)F; broken C-C in FC(F)(F)c1coc(C(F)(F)F)n1 114.3, C-H in C 104.7; formed C-C in Cc1coc(C(F)(F)F)n1 112.9, C-H in FC(F)F 106.6; ΔH 219.0 - 219.5 = -0.5 kcal/mol

FC(F)(F)c1cocn1 + N → Nc1nc(C(F)(F)F)co1 + [H][H]; broken C-H in FC(F)(F)c1cocn1 120.2, N-H in N 107.2; formed C-N in Nc1nc(C(F)(F)F)co1 117.2, H-H in [H][H] 104.1; ΔH 227.4 - 221.3 = 6.1 kcal/mol

FC(F)(F)c1nc(C2CC2)co1 + N → Nc1nc(C2CC2)co1 + FC(F)F; broken C-C in FC(F)(F)c1nc(C2CC2)co1 108.8, N-H in N 107.2; formed C-N in Nc1nc(C2CC2)co1 114.8, C-H in FC(F)F 106.6; ΔH 216.0 - 221.4 = -5.4 kcal/mol